## Computed bond lengths and angles (gas phase, atoms numbered as in the SMILES, hydrogens last)

### C1CCN[C@@H](/N=N/[C@H]2CC[C@@H]3CCCCS[C@H]3S2)CC1

| bond | length (Å) |
| --- | --- |
| C1-C2 | 1.524 |
| C2-C3 | 1.523 |
| C3-N4 | 1.464 |
| N4-C5 | 1.437 |
| C5-N6 | 1.482 |
| N6=N7 | 1.237 |
| N7-C8 | 1.462 |
| C8-C9 | 1.518 |
| C9-C10 | 1.521 |
| C10-C11 | 1.531 |
| C11-C12 | 1.536 |
| C12-C13 | 1.533 |
| C13-C14 | 1.526 |
| C14-C15 | 1.525 |
| C15-S16 | 1.809 |
| S16-C17 | 1.817 |
| C17-S18 | 1.822 |
| C5-C19 | 1.526 |
| C19-C20 | 1.529 |
| C20-C1 | 1.529 |
| S18-C8 | 1.819 |
| C17-C11 | 1.529 |

| angle | value (degrees) |
| --- | --- |
| C2-C1-C20 | 115.3 |
| C1-C2-C3 | 114.5 |
| C2-C3-N4 | 110.8 |
| C3-N4-C5 | 117.3 |
| N4-C5-N6 | 110.0 |
| N4-C5-C19 | 113.5 |
| N6-C5-C19 | 106.4 |
| C5-N6-N7 | 113.1 |
| N6-N7-C8 | 113.6 |
| N7-C8-C9 | 108.7 |
| N7-C8-S18 | 111.9 |
| C9-C8-S18 | 112.3 |
| C8-C9-C10 | 111.9 |
| C9-C10-C11 | 114.5 |

### C1CCN[C@@H](/N=N/[C@H]2CC[C@H]3CCCCS[C@H]3S2)CC1

| bond | length (Å) |
| --- | --- |
| C1-C2 | 1.531 |
| C2-C3 | 1.531 |
| C3-N4 | 1.461 |
| N4-C5 | 1.442 |
| C5-N6 | 1.479 |
| N6=N7 | 1.237 |
| N7-C8 | 1.471 |
| C8-C9 | 1.519 |
| C9-C10 | 1.522 |
| C10-C11 | 1.525 |
| C11-C12 | 1.527 |
| C12-C13 | 1.528 |
| C13-C14 | 1.542 |
| C14-C15 | 1.522 |
| C15-S16 | 1.833 |
| S16-C17 | 1.822 |
| C17-S18 | 1.811 |
| C5-C19 | 1.541 |
| C19-C20 | 1.528 |
| C20-C1 | 1.529 |
| S18-C8 | 1.807 |
| C17-C11 | 1.530 |

| angle | value (degrees) |
| --- | --- |
| C2-C1-C20 | 114.6 |
| C1-C2-C3 | 114.5 |
| C2-C3-N4 | 115.7 |
| C3-N4-C5 | 120.4 |
| N4-C5-N6 | 114.5 |
| N4-C5-C19 | 118.8 |
| N6-C5-C19 | 105.5 |
| C5-N6-N7 | 114.3 |
| N6-N7-C8 | 111.8 |
| N7-C8-C9 | 109.1 |
| N7-C8-S18 | 110.0 |
| C9-C8-S18 | 112.9 |
| C8-C9-C10 | 112.8 |
| C9-C10-C11 | 113.6 |

### C=C[C@H](C[C@H](C=C)C(F)(F)F)C1CC1

| bond | length (Å) |
| --- | --- |
| C1=C2 | 1.332 |
| C2-C3 | 1.506 |
| C3-C4 | 1.535 |
| C4-C5 | 1.532 |
| C5-C6 | 1.501 |
| C6=C7 | 1.331 |
| C5-C8 | 1.515 |
| C8-F9 | 1.340 |
| C8-F10 | 1.341 |
| C8-F11 | 1.337 |
| C3-C12 | 1.507 |
| C12-C13 | 1.501 |
| C13-C14 | 1.502 |
| C14-C12 | 1.506 |

| angle | value (degrees) |
| --- | --- |
| C1-C2-C3 | 126.3 |
| C2-C3-C4 | 108.4 |
| C2-C3-C12 | 113.3 |
| C4-C3-C12 | 111.6 |
| C3-C4-C5 | 113.8 |
| C4-C5-C6 | 111.8 |
| C4-C5-C8 | 109.8 |
| C6-C5-C8 | 109.8 |
| C5-C6-C7 | 124.3 |
| C5-C8-F9 | 111.6 |
| C5-C8-F10 | 112.0 |
| C5-C8-F11 | 111.8 |
| F9-C8-F10 | 107.0 |
| F9-C8-F11 | 106.9 |

### C[C@@H](CO)C1CC1

| bond | length (Å) |
| --- | --- |
| C1-C2 | 1.524 |
| C2-C3 | 1.522 |
| C3-O4 | 1.416 |
| C2-C5 | 1.509 |
| C5-C6 | 1.509 |
| C6-C7 | 1.504 |
| C7-C5 | 1.499 |

| angle | value (degrees) |
| --- | --- |
| C1-C2-C3 | 109.9 |
| C1-C2-C5 | 110.7 |
| C3-C2-C5 | 111.1 |
| C2-C3-O4 | 113.4 |
| C2-C5-C6 | 120.7 |
| C2-C5-C7 | 119.5 |
| C6-C5-C7 | 60.0 |
| C5-C6-C7 | 59.7 |
| C6-C7-C5 | 60.3 |

### CC(=O)/C=C\[C@@H](O)S

| bond | length (Å) |
| --- | --- |
| C1-C2 | 1.503 |
| C2=O3 | 1.223 |
| C2-C4 | 1.476 |
| C4=C5 | 1.345 |
| C5-C6 | 1.501 |
| C6-O7 | 1.382 |
| C6-S8 | 1.842 |

| angle | value (degrees) |
| --- | --- |
| C1-C2-O3 | 120.7 |
| C1-C2-C4 | 115.6 |
| O3-C2-C4 | 123.7 |
| C2-C4-C5 | 128.0 |
| C4-C5-C6 | 130.4 |
| C5-C6-O7 | 116.9 |
| C5-C6-S8 | 106.7 |
| O7-C6-S8 | 115.1 |

### C[C@@H](O)C(=O)Cc1cccs1

| bond | length (Å) |
| --- | --- |
| C1-C2 | 1.524 |
| C2-O3 | 1.403 |
| C2-C4 | 1.519 |
| C4=O5 | 1.213 |
| C4-C6 | 1.518 |
| C6-C7 | 1.497 |
| C7:C8 | 1.367 |
| C8:C9 | 1.423 |
| C9:C10 | 1.364 |
| C10:S11 | 1.712 |
| S11:C7 | 1.721 |

| angle | value (degrees) |
| --- | --- |
| C1-C2-O3 | 110.2 |
| C1-C2-C4 | 111.0 |
| O3-C2-C4 | 109.7 |
| C2-C4-O5 | 119.7 |
| C2-C4-C6 | 119.0 |
| O5-C4-C6 | 121.3 |
| C4-C6-C7 | 113.3 |
| C6-C7-C8 | 128.4 |
| C6-C7-S11 | 120.7 |
| C8-C7-S11 | 110.8 |
| C7-C8-C9 | 113.0 |
| C8-C9-C10 | 112.3 |
| C9-C10-S11 | 111.6 |
| C10-S11-C7 | 92.3 |